# Calculated effects of one substituent (isolated molecules, 298.15 K, ±2 kJ/mol)

## Bond dissociation enthalpy

| substituent | molecule | product | bond dissociation enthalpy (kJ/mol) |
| --- | --- | --- | --- |
| isopropyl | CC(C)c1cccc(Cc2ccccc2)n1 | CC(C)c1[c]ccc(Cc2ccccc2)n1 + [H] | 473.2 |
| amino | Nc1cccc(Cc2ccccc2)n1 | Nc1[c]ccc(Cc2ccccc2)n1 + [H] | 474.0 |
| methylthio | CSc1cccc(Cc2ccccc2)n1 | CSc1[c]ccc(Cc2ccccc2)n1 + [H] | 476.4 |
| mercapto | Sc1cccc(Cc2ccccc2)n1 | Sc1[c]ccc(Cc2ccccc2)n1 + [H] | 476.6 |
| bromo | Brc1cccc(Cc2ccccc2)n1 | Brc1[c]ccc(Cc2ccccc2)n1 + [H] | 479.8 |
| chloro | Clc1cccc(Cc2ccccc2)n1 | Clc1[c]ccc(Cc2ccccc2)n1 + [H] | 480.6 |
| acetyl | CC(=O)c1cccc(Cc2ccccc2)n1 | CC(=O)c1[c]ccc(Cc2ccccc2)n1 + [H] | 482.5 |
| fluoro | Fc1cccc(Cc2ccccc2)n1 | Fc1[c]ccc(Cc2ccccc2)n1 + [H] | 482.7 |

## Deprotonation enthalpy

| substituent | molecule | product | deprotonation enthalpy (kJ/mol) |
| --- | --- | --- | --- |
| bromo | CC(=O)OC(Br)CO | [CH2-]C(=O)OC(Br)CO | 1475.9 |
| trifluoromethoxy | CC(=O)OC(CO)OC(F)(F)F | [CH2-]C(=O)OC(CO)OC(F)(F)F | 1485.6 |
| hydroxymethyl | CC(=O)OC(CO)CO | [CH2-]C(=O)OC(CO)CO | 1504.6 |
| 2-furyl | CC(=O)OC(CO)c1ccco1 | [CH2-]C(=O)OC(CO)c1ccco1 | 1510.9 |
| H | CC(=O)OCCO | [CH2-]C(=O)OCCO | 1512.0 |
| methyl | CC(=O)OC(C)CO | [CH2-]C(=O)OC(C)CO | 1512.9 |

## Hydrogenation of the C=O bond with [H][H]

| substituent | molecule | product | reaction enthalpy (kJ/mol) |
| --- | --- | --- | --- |
| nitro | O=C(CC1CC1)C[N+](=O)[O-] | O=[N+]([O-])CC(O)CC1CC1 | -81.6 |
| bromo | O=C(CBr)CC1CC1 | OC(CBr)CC1CC1 | -75.8 |
| trifluoromethyl | O=C(CC1CC1)CC(F)(F)F | OC(CC1CC1)CC(F)(F)F | -74.4 |
| ethynyl | C#CCC(=O)CC1CC1 | C#CCC(O)CC1CC1 | -70.4 |
| aminomethyl | NCCC(=O)CC1CC1 | NCCC(O)CC1CC1 | -64.2 |
| H | (2-oxopropyl)cyclopropane (CC(=O)CC1CC1) | CC(O)CC1CC1 | -61.8 |
| ethyl | CCCC(=O)CC1CC1 | CCCC(O)CC1CC1 | -60.6 |
| methyl | CCC(=O)CC1CC1 | CCC(O)CC1CC1 | -60.6 |